**Conformers (computed, gas phase, atoms numbered as in the SMILES, hydrogens last, machine-learned potential, ±0.4 kJ/mol)**

CC(=O)N[C@H](NC(=O)c1ncc(N)nn1)c1ccc(C(C)=O)nn1:

conformer: shape | energy above the lowest (kJ/mol)
- 1: C1-C2-N4-C5 -172°; C2-N4-C5-N6 -81°; N4-C5-N6-C7 141°; C5-N6-C7-O8 16°; N6-C7-C9-N10 -175° | 0.00
- 2: C1-C2-N4-C5 164°; C2-N4-C5-N6 -141°; N4-C5-N6-C7 77°; C5-N6-C7-O8 -6°; N6-C7-C9-N10 179° | 3.40
- 3: C1-C2-N4-C5 168°; C2-N4-C5-N6 -106°; N4-C5-N6-C7 -62°; C5-N6-C7-O8 13°; N6-C7-C9-N10 -176°; hydrogen bond N4-H···O8 2.19 Å | 5.03
- 4: C1-C2-N4-C5 172°; C2-N4-C5-N6 -107°; N4-C5-N6-C7 -60°; C5-N6-C7-O8 9°; N6-C7-C9-N10 -177°; hydrogen bond N4-H···O8 2.19 Å | 5.60
- 5: C1-C2-N4-C5 172°; C2-N4-C5-N6 -107°; N4-C5-N6-C7 -61°; C5-N6-C7-O8 11°; N6-C7-C9-N10 9°; hydrogen bond N4-H···O8 2.17 Å | 9.97

C=C(CO)CO/C=C/CCl:

- 1: C1-C2-C3-O4 -120°; C2-C3-O4-H15 63°; C1-C2-C5-O6 0°; C2-C5-O6-C7 180°; C5-O6-C7-C8 -1° | 0.00
- 2: C1-C2-C3-O4 105°; C2-C3-O4-H15 50°; C1-C2-C5-O6 -130°; C2-C5-O6-C7 -178°; C5-O6-C7-C8 0° | 0.20
- 3: C1-C2-C3-O4 -7°; C2-C3-O4-H15 -64°; C1-C2-C5-O6 -127°; C2-C5-O6-C7 -178°; C5-O6-C7-C8 -2° | 1.51
- 4: C1-C2-C3-O4 -122°; C2-C3-O4-H15 64°; C1-C2-C5-O6 -5°; C2-C5-O6-C7 -80°; C5-O6-C7-C8 4° | 2.59
- 5: C1-C2-C3-O4 -121°; C2-C3-O4-H15 62°; C1-C2-C5-O6 -6°; C2-C5-O6-C7 -82°; C5-O6-C7-C8 7° | 3.25

C=C(CO)CO/C=C\CCl:

- 1: C1-C2-C3-O4 -119°; C2-C3-O4-H15 63°; C1-C2-C5-O6 -2°; C2-C5-O6-C7 -78°; C5-O6-C7-C8 164° | 0.00
- 2: C1-C2-C3-O4 101°; C2-C3-O4-H15 62°; C1-C2-C5-O6 -130°; C2-C5-O6-C7 -166°; C5-O6-C7-C8 -170° | 2.88
- 3: C1-C2-C3-O4 6°; C2-C3-O4-H15 69°; C1-C2-C5-O6 -124°; C2-C5-O6-C7 67°; C5-O6-C7-C8 -175° | 3.33
- 4: C1-C2-C3-O4 -119°; C2-C3-O4-H15 65°; C1-C2-C5-O6 -120°; C2-C5-O6-C7 -167°; C5-O6-C7-C8 -161° | 4.15
- 5: C1-C2-C3-O4 -106°; C2-C3-O4-H15 -50°; C1-C2-C5-O6 129°; C2-C5-O6-C7 170°; C5-O6-C7-C8 157° | 4.63

COC(=O)n1nnc(Cl)n1:

- 1: C1-O2-C3-O4 0°; O2-C3-N5-N6 1° | 0.00
- 2: C1-O2-C3-O4 0°; O2-C3-N5-N6 179° | 0.45

FC(F)(F)O[C@@H]1CC[C@H](CCl)CC1:

- 1: F1-C2-O5-C6 178°; C2-O5-C6-C7 -104°; C8-C9-C10-Cl11 174°; O5 on C6 axial; C10 on C9 equatorial | 0.00
- 2: F1-C2-O5-C6 -62°; C2-O5-C6-C7 -104°; C8-C9-C10-Cl11 64°; O5 on C6 axial; C10 on C9 equatorial | 0.08
- 3: F1-C2-O5-C6 58°; C2-O5-C6-C7 -104°; C8-C9-C10-Cl11 -63°; O5 on C6 axial; C10 on C9 equatorial | 2.64
- 4: F1-C2-O5-C6 -80°; C2-O5-C6-C7 -172°; C8-C9-C10-Cl11 174°; O5 on C6 axial; C10 on C9 equatorial | 2.76
- 5: F1-C2-O5-C6 -178°; C2-O5-C6-C7 -131°; C8-C9-C10-Cl11 175°; O5 on C6 equatorial; C10 on C9 axial | 5.95

NCCC(=O)c1cccc(Cc2ccccc2)c1:

- 1: H19-N1-C2-C3 -170°; N1-C2-C3-C4 -68°; C2-C3-C4-O5 -2°; C3-C4-C6-C7 176°; C9-C10-C11-C12 -146° | 0.00
- 2: H19-N1-C2-C3 -73°; N1-C2-C3-C4 68°; C2-C3-C4-O5 2°; C3-C4-C6-C7 2°; C9-C10-C11-C12 50° | 0.73
- 3: H19-N1-C2-C3 -73°; N1-C2-C3-C4 67°; C2-C3-C4-O5 1°; C3-C4-C6-C7 -179°; C9-C10-C11-C12 67° | 2.10
- 4: H19-N1-C2-C3 58°; N1-C2-C3-C4 66°; C2-C3-C4-O5 3°; C3-C4-C6-C7 179°; C9-C10-C11-C12 -60° | 5.11
- 5: H19-N1-C2-C3 -67°; N1-C2-C3-C4 -177°; C2-C3-C4-O5 2°; C3-C4-C6-C7 175°; C9-C10-C11-C12 -144° | 6.58